**Fish of single atoms of Cl and Na, Na7Cl7, computed**

Start (Å):
Na (4.82, 1.11, 0.04); Cl (2.68, 2.24, 0.05); Na (0.32, 3.35, -0.07); Cl (-1.55, 2.18, -0.02); Na (-3.49, 0.57, -0.07); Cl (-5.30, -1.16, 0.00); Na (-7.07, -2.48, 0.00); Cl (-7.06, 0.06, 0.02); Na (-7.09, 2.40, 0.03); Cl (-5.12, 1.17, 0.00); Na (-1.62, -2.05, 0.06); Cl (0.40, -3.30, -0.02); Na (2.58, -2.23, 0.06); Cl (4.72, -1.14, -0.06)

Relaxed: Na7Cl7
Energy released: 349 kcal/mol, ±2%

Heated to 2200 K, 1.5 ps at each temperature: Na4Cl4 and Na3Cl3

**Snake of single atoms of O and Si, Si6O6**

Start (Å):
O -0.02 -0.03 0.01
Si 0.89 1.51 0.05
O 2.36 2.44 -0.02
Si 3.77 1.32 0.02
O 4.64 -0.15 -0.07
Si 5.83 -1.69 -0.02
O 7.36 -2.35 0.04
Si 8.61 -1.05 -0.08
O 9.53 0.55 0.01
Si 10.58 2.03 -0.05
O 12.14 2.20 -0.10
Si 13.39 0.88 0.02

Relaxed: Si6O6
Energy released: 13.0 eV, ±2%

Relaxed positions (Å):
O (4.30, -0.56, -0.13); Si (3.60, 0.90, -0.50); O (4.27, 1.91, 0.63); Si (5.38, 1.87, 1.86); O (5.70, 0.24, 1.98); Si (5.40, -1.02, 0.99); O (6.79, -1.40, 0.20); Si (7.94, -0.50, -0.51); O (7.42, 1.07, -0.55); Si (8.45, 2.24, -1.19); O (9.75, 1.28, -1.57); Si (10.10, -0.38, -1.41)

**Spring of single atoms of Si, Si25**

Start (Å):
Si (3.57, -0.04, 0.10); Si (2.78, 2.03, 0.36); Si (1.02, 3.38, 0.96); Si (-1.26, 3.27, 1.39); Si (-2.98, 1.84, 1.89); Si (-3.49, -0.22, 2.33); Si (-2.57, -2.42, 2.88); Si (-0.75, -3.54, 3.29); Si (1.40, -3.22, 3.70); Si (3.20, -1.61, 4.22); Si (3.54, 0.66, 4.80); Si (2.31, 2.61, 5.23); Si (0.28, 3.57, 5.81); Si (-1.90, 3.04, 6.14); Si (-3.30, 1.34, 6.67); Si (-3.47, -0.90, 7.10); Si (-2.12, -2.77, 7.72); Si (-0.19, -3.70, 8.13); Si (2.17, -2.80, 8.57); Si (3.41, -1.13, 9.20); Si (3.35, 1.23, 9.59); Si (2.08, 3.10, 10.09); Si (-0.39, 3.56, 10.52); Si (-2.40, 2.54, 11.16); Si (-3.59, 0.70, 11.43)

Relaxed: Si25
Energy released: 768 kcal/mol, ±2%

**Star of single atoms of Br and K, K10Br10**

Start (Å):
K -1.00 8.25 -0.04
Br -2.06 5.23 -0.02
K -3.00 2.19 -0.02
Br -4.08 -1.05 -0.06
K -5.16 -4.13 -0.10
Br -6.06 -7.28 0.11
K -3.02 -6.51 0.03
Br -0.40 -4.62 -0.01
K 2.41 -2.75 -0.12
Br 5.03 -0.70 0.08
K 7.63 1.15 -0.01
Br 10.30 3.14 -0.04
K 4.92 3.54 -0.04
Br 1.65 3.55 -0.02
K -4.81 3.50 0.05
Br -8.19 3.54 0.05
K -7.52 1.21 -0.00
Br 2.97 -6.55 0.04
K 5.59 -8.44 -0.00
Br 5.12 -4.08 0.07

Relaxed: K10Br10
Energy released: 403 kcal/mol, ±2%

**Star of single atoms of C, C21**

Start (Å):
C -0.02 4.86 -0.05
C -0.54 3.46 0.06
C -0.74 2.12 0.11
C -1.23 0.80 0.12
C -1.64 -0.46 -0.08
C -2.13 -1.84 0.11
C -2.52 -3.00 0.04
C -1.29 -2.74 -0.12
C -0.08 -1.94 0.07
C 0.96 -1.10 0.09
C 2.09 -0.29 0.07
C 3.12 0.55 -0.01
C 4.31 1.29 -0.08
C 2.09 1.48 -0.02
C 0.68 1.47 -0.05
C -2.06 1.47 0.04
C -3.46 1.49 0.05
C -3.29 0.47 0.06
C 1.28 -2.71 0.14
C 2.31 -3.55 -0.02
C 2.01 -1.72 0.04

Relaxed: C21
Energy released: 35.2 eV, ±2%

**Tree of single atoms of C and H, C8H4**

Start (Å):
C (0.00, 0.05, 0.02); C (0.03, 1.08, -0.04); C (0.08, 2.23, 0.04); C (-0.07, 3.40, 0.08); C (0.01, 4.36, 0.05); C (-0.10, 5.60, 0.05); H (-2.46, 2.34, -0.08); H (-1.25, 1.90, -0.10); H (1.09, 2.03, 0.01); H (2.45, 2.36, 0.08); C (-1.67, 4.37, -0.02); C (1.52, 4.32, -0.08)

Relaxed: C8 and 2 H2 (hydrogen)
Energy released: 28.3 eV, ±2%

Relaxed positions (Å):
C (-0.51, -0.52, 0.16); C (-0.36, 0.76, 0.13); C (-0.20, 2.03, 0.11); C (-0.05, 3.34, 0.08); C (1.16, 4.20, 0.03); C (0.01, 5.40, 0.05); H (-3.32, 2.80, -0.06); H (-3.53, 2.10, -0.13); H (2.96, 1.86, 0.12); H (2.98, 2.07, -0.59); C (-0.93, 4.52, 0.10); C (1.44, 5.48, 0.01)